# Calculated conformers (gas phase, atoms numbered as in the SMILES, hydrogens last, from a machine-learned potential, ±0.1 kcal/mol)

## Cl[C@@H]1CCO[C@@H](/N=C/N2CCCC2)SC1

| conformer | shape | energy above the lowest (kcal/mol) |
| --- | --- | --- |
| 1 | O5-C6-N7-C8 -129°; N7-C8-N9-C10 -177° | 0.00 |
| 2 | O5-C6-N7-C8 -132°; N7-C8-N9-C10 176° | 0.07 |
| 3 | O5-C6-N7-C8 -11°; N7-C8-N9-C10 -174° | 0.72 |
| 4 | O5-C6-N7-C8 38°; N7-C8-N9-C10 178° | 2.40 |

## Cl[C@@H]1CCO[C@@H](/N=C\N2CCCC2)SC1

| conformer | shape | energy above the lowest (kcal/mol) |
| --- | --- | --- |
| 1 | O5-C6-N7-C8 -151°; N7-C8-N9-C10 -179° | 0.00 |
| 2 | O5-C6-N7-C8 -154°; N7-C8-N9-C10 10° | 0.82 |
| 3 | O5-C6-N7-C8 -88°; N7-C8-N9-C10 -180° | 1.34 |
| 4 | O5-C6-N7-C8 -157°; N7-C8-N9-C10 10° | 1.48 |

## Cl[C@@H]1CCO[C@H](/N=C\N2CCCC2)SC1

| conformer | shape | energy above the lowest (kcal/mol) |
| --- | --- | --- |
| 1 | O5-C6-N7-C8 160°; N7-C8-N9-C10 177° | 0.00 |
| 2 | O5-C6-N7-C8 169°; N7-C8-N9-C10 -15° | 0.27 |
| 3 | O5-C6-N7-C8 98°; N7-C8-N9-C10 -28° | 1.07 |
| 4 | O5-C6-N7-C8 147°; N7-C8-N9-C10 176° | 2.68 |
| 5 | O5-C6-N7-C8 -39°; N7-C8-N9-C10 -16° | 2.69 |

## Cl[C@@H]1CCO[C@@H]2CCSC[C@@]12/N=N/[C@@H]1CCCCNC1

| conformer | shape | energy above the lowest (kcal/mol) |
| --- | --- | --- |
| 1 | C10-C11-N12-N13 24°; N12-N13-C14-C15 -119°; Cl1 on C2 equatorial; C7 on C6 equatorial; C10 on C11 equatorial; N12 on C11 axial; O5 on C6 equatorial; N12 on C11 axial; C2 on C11 equatorial | 0.00 |
| 2 | C10-C11-N12-N13 26°; N12-N13-C14-C15 -109°; Cl1 on C2 equatorial; C7 on C6 equatorial; C10 on C11 equatorial; N12 on C11 axial; O5 on C6 equatorial; N12 on C11 axial; C2 on C11 equatorial | 0.05 |
| 3 | C10-C11-N12-N13 21°; N12-N13-C14-C15 7°; Cl1 on C2 equatorial; C7 on C6 equatorial; C10 on C11 equatorial; N12 on C11 axial; O5 on C6 equatorial; N12 on C11 axial; C2 on C11 equatorial | 1.07 |
| 4 | C10-C11-N12-N13 26°; N12-N13-C14-C15 75°; Cl1 on C2 equatorial; C7 on C6 equatorial; C10 on C11 equatorial; N12 on C11 axial; O5 on C6 equatorial; N12 on C11 axial; C2 on C11 equatorial | 1.57 |
| 5 | C10-C11-N12-N13 142°; N12-N13-C14-C15 118° | 6.53 |

## Cl[C@@H]1CCO[C@@H]2CCSC[C@@]12/N=N/[C@H]1CCCCNC1

| conformer | shape | energy above the lowest (kcal/mol) |
| --- | --- | --- |
| 1 | C10-C11-N12-N13 -5°; N12-N13-C14-C15 123° | 0.00 |
| 2 | C10-C11-N12-N13 -36°; N12-N13-C14-C15 123° | 0.05 |
| 3 | C10-C11-N12-N13 -16°; N12-N13-C14-C15 -9° | 1.29 |
| 4 | C10-C11-N12-N13 144°; N12-N13-C14-C15 125° | 1.35 |
| 5 | C10-C11-N12-N13 144°; N12-N13-C14-C15 124° | 2.36 |

## Cl[C@@H]1CCOC[C@@H]1OCC1CCCC1

| conformer | shape | energy above the lowest (kcal/mol) |
| --- | --- | --- |
| 1 | C6-C7-O8-C9 173°; C7-O8-C9-C10 -178°; O8-C9-C10-C11 58°; Cl1 on C2 axial; O8 on C7 equatorial | 0.00 |
| 2 | C6-C7-O8-C9 78°; C7-O8-C9-C10 173°; O8-C9-C10-C11 -180°; Cl1 on C2 axial; O8 on C7 equatorial | 0.75 |
| 3 | C6-C7-O8-C9 67°; C7-O8-C9-C10 165°; O8-C9-C10-C11 -66°; Cl1 on C2 axial; O8 on C7 equatorial | 0.91 |
| 4 | C6-C7-O8-C9 74°; C7-O8-C9-C10 173°; O8-C9-C10-C11 58°; Cl1 on C2 axial; O8 on C7 equatorial | 0.95 |
| 5 | C6-C7-O8-C9 67°; C7-O8-C9-C10 -111°; O8-C9-C10-C11 -60°; Cl1 on C2 axial; O8 on C7 equatorial | 1.93 |